# Tautomeric equilibria, computed (isolated molecules, 298.15 K, machine-learned potential, ±0.03 eV)

tautomer A: tautomer B; ΔH (A to B) (eV); ΔG (A to B) (eV)
- C#Cc1ccc2c(C(=O)O)c[nH]c2c1: C#Cc1ccc2c(c1)N=CC2C(=O)O; 0.753; 0.746
- C#Cc1ccc2c(C(=O)O)c[nH]c2c1: C#Cc1ccc2c(c1)N=CC2=C(O)O; 1.260; 1.243
- C#Cc1ccc2c(C=O)c[nH]c2c1: C#Cc1ccc2c(c1)N=CC2C=O; 0.748; 0.726
- C#Cc1ccc2c(C=O)c[nH]c2c1: C#Cc1ccc2c(c1)N=CC2=CO; 0.693; 0.688
- C#Cc1ccc2c(NC(C)=O)c[nH]c2c1: C#Cc1ccc2c(NC(=C)O)c[nH]c2c1; 1.105; 1.123
- C#Cc1ccc2c(NC(C)=O)c[nH]c2c1: C#Cc1ccc2c(N=C(C)O)c[nH]c2c1; 0.491; 0.512
- C#Cc1ccc2c(O)c[nH]c2c1: C#Cc1ccc2c(c1)=NCC=2O; 0.931; 0.975
- C#Cc1ccc2c(O)c[nH]c2c1: C#Cc1ccc2c(c1)NCC2=O; -0.118; -0.070